Computed bond lengths and angles (isolated molecules, atoms numbered as in the SMILES, hydrogens last)

CC(C)(C)c1cocc1Cc1ccccc1:

bond: length (Å)
C1-C2: 1.530
C2-C3: 1.533
C2-C4: 1.530
C2-C5: 1.513
C5:C6: 1.359
C6:O7: 1.359
O7:C8: 1.355
C8:C9: 1.356
C9-C10: 1.500
C10-C11: 1.511
C11:C12: 1.393
C12:C13: 1.392
C13:C14: 1.389
C14:C15: 1.392
C15:C16: 1.389
C9:C5: 1.453
C16:C11: 1.395

angle: value (degrees)
C1-C2-C3: 108.2
C1-C2-C4: 108.3
C1-C2-C5: 109.7
C3-C2-C4: 109.3
C3-C2-C5: 110.5
C4-C2-C5: 110.9
C2-C5-C6: 125.0
C2-C5-C9: 130.3
C6-C5-C9: 104.8
C5-C6-O7: 112.0
C6-O7-C8: 105.9
O7-C8-C9: 111.7
C8-C9-C10: 123.1
C8-C9-C5: 105.7

Clc1cccc(/C=C/C2CCC2)c1:

bond: length (Å)
Cl1-C2: 1.734
C2:C3: 1.390
C3:C4: 1.388
C4:C5: 1.390
C5:C6: 1.397
C6-C7: 1.467
C7=C8: 1.339
C8-C9: 1.483
C9-C10: 1.551
C10-C11: 1.543
C11-C12: 1.543
C6:C13: 1.400
C13:C2: 1.384
C12-C9: 1.551

angle: value (degrees)
Cl1-C2-C3: 119.1
Cl1-C2-C13: 119.0
C3-C2-C13: 121.8
C2-C3-C4: 118.4
C3-C4-C5: 120.5
C4-C5-C6: 121.0
C5-C6-C7: 119.1
C5-C6-C13: 118.5
C7-C6-C13: 122.5
C6-C7-C8: 126.6
C7-C8-C9: 124.3
C8-C9-C10: 119.0
C8-C9-C12: 118.6
C10-C9-C12: 87.3

COC(=O)OCP(C)C:

bond: length (Å)
C1-O2: 1.431
O2-C3: 1.332
C3=O4: 1.203
C3-O5: 1.332
O5-C6: 1.441
C6-P7: 1.845
P7-C8: 1.834
P7-C9: 1.835

angle: value (degrees)
C1-O2-C3: 113.8
O2-C3-O4: 125.6
O2-C3-O5: 107.7
O4-C3-O5: 126.8
C3-O5-C6: 115.7
O5-C6-P7: 114.3
C6-P7-C8: 100.0
C6-P7-C9: 99.2
C8-P7-C9: 99.5

CC(=O)c1ccccc1Br:

bond: length (Å)
C1-C2: 1.508
C2=O3: 1.213
C2-C4: 1.504
C4:C5: 1.399
C5:C6: 1.386
C6:C7: 1.391
C7:C8: 1.388
C8:C9: 1.391
C9-Br10: 1.894
C9:C4: 1.395

angle: value (degrees)
C1-C2-O3: 120.6
C1-C2-C4: 120.5
O3-C2-C4: 118.7
C2-C4-C5: 115.7
C2-C4-C9: 126.5
C5-C4-C9: 117.8
C4-C5-C6: 121.4
C5-C6-C7: 119.7
C6-C7-C8: 120.0
C7-C8-C9: 119.7
C8-C9-Br10: 116.5
C8-C9-C4: 121.3
Br10-C9-C4: 122.1

C/C(Cc1ccc(C(F)(F)F)cc1)=N/O:

bond: length (Å)
C1-C2: 1.494
C2-C3: 1.505
C3-C4: 1.510
C4:C5: 1.392
C5:C6: 1.391
C6:C7: 1.388
C7-C8: 1.498
C8-F9: 1.342
C8-F10: 1.338
C8-F11: 1.337
C7:C12: 1.393
C12:C13: 1.386
C2=N14: 1.278
N14-O15: 1.411
C13:C4: 1.397

angle: value (degrees)
C1-C2-C3: 118.4
C1-C2-N14: 116.6
C3-C2-N14: 125.0
C2-C3-C4: 111.1
C3-C4-C5: 121.0
C3-C4-C13: 120.0
C5-C4-C13: 119.0
C4-C5-C6: 120.8
C5-C6-C7: 119.6
C6-C7-C8: 120.3
C6-C7-C12: 120.3
C8-C7-C12: 119.4
C7-C8-F9: 111.7
C7-C8-F10: 111.9